Distorted molecules: calculated positions (Å), relaxed positions (Å), forces (eV/Å, ±0.009) and work on the way back, half of force times distance (eV); atoms in the order of the SMILES, hydrogens last

C[Si](C)(C)C[C@H](Br)Cc1ccccc1

C1: at (3.428, 1.226, 1.341); relaxed (3.492, 1.256, 1.323); force (4.806, 0.366, -1.319); work (0.171)
Si2: at (2.285, 0.876, 0.108); relaxed (2.233, 0.874, 0.000); force (-3.383, -0.970, -4.567); work (0.336)
C3: at (1.654, 2.461, -0.790); relaxed (1.633, 2.449, -0.807); force (-0.542, -1.768, -1.260); work (0.027)
C4: at (2.960, -0.267, -1.292); relaxed (3.026, -0.235, -1.280); force (3.043, 1.750, 2.437); work (0.143)
C5: at (0.745, -0.054, 0.716); relaxed (0.748, -0.076, 0.682); force (-0.629, -1.101, -1.658); work (0.039)
C6: at (-0.442, 0.761, 1.230); relaxed (-0.423, 0.726, 1.214); force (0.530, -0.861, -0.499); work (0.024)
Br7: at (0.160, 1.822, 2.751); relaxed (0.137, 1.804, 2.765); force (-0.091, 0.167, 0.269); work (0.001)
C8: at (-1.591, -0.167, 1.666); relaxed (-1.618, -0.120, 1.650); force (-1.050, 2.606, -0.705); work (0.081)
C9: at (-2.205, -0.820, 0.441); relaxed (-2.235, -0.830, 0.474); force (1.082, 0.061, 2.318); work (0.022)
C10: at (-3.021, -0.094, -0.358); relaxed (-3.044, -0.127, -0.420); force (-1.415, -2.012, -3.665); work (0.163)
C11: at (-3.590, -0.706, -1.529); relaxed (-3.593, -0.759, -1.530); force (1.467, -2.200, 1.427); work (0.055)
C12: at (-3.333, -2.121, -1.766); relaxed (-3.340, -2.106, -1.761); force (-0.533, 2.683, 0.916); work (0.024)
C13: at (-2.580, -2.824, -0.839); relaxed (-2.537, -2.817, -0.876); force (0.653, -0.932, -0.993); work (0.029)
C14: at (-1.960, -2.144, 0.201); relaxed (-1.989, -2.180, 0.233); force (1.051, -2.874, 1.669); work (0.063)
H15: at (3.086, 1.924, 1.973); relaxed (3.100, 1.953, 2.062); force (-1.389, 2.462, 2.513); work (0.138)
H16: at (3.803, 0.412, 1.884); relaxed (3.797, 0.348, 1.845); force (0.355, -1.274, 0.796); work (0.024)
H17: at (4.362, 1.716, 0.872); relaxed (4.386, 1.698, 0.878); force (-1.261, -0.728, 0.485); work (-0.007)
H18: at (1.159, 3.074, -0.095); relaxed (1.157, 3.109, -0.080); force (-0.589, 1.069, 1.011); work (0.027)
H19: at (2.495, 3.007, -1.208); relaxed (2.468, 2.993, -1.253); force (-0.045, 0.096, -0.229); work (0.005)
H20: at (0.857, 2.239, -1.611); relaxed (0.915, 2.240, -1.601); force (1.607, 0.177, 1.253); work (0.053)
H21: at (3.884, 0.229, -1.737); relaxed (3.927, 0.219, -1.695); force (-0.846, -0.630, 0.642); work (-0.002)
H22: at (2.380, -0.492, -2.102); relaxed (2.342, -0.439, -2.106); force (-2.017, -0.496, -1.824); work (0.029)
H23: at (3.284, -1.185, -0.803); relaxed (3.311, -1.193, -0.841); force (0.144, -0.195, -0.191); work (0.006)
H24: at (0.348, -0.720, -0.193); relaxed (0.361, -0.683, -0.146); force (0.768, 1.489, 1.651); work (0.071)
H25: at (1.019, -0.812, 1.458); relaxed (1.080, -0.782, 1.450); force (-0.006, 0.124, 0.149); work (0.001)
H26: at (-0.756, 1.508, 0.480); relaxed (-0.745, 1.475, 0.492); force (-0.027, -0.409, 0.403); work (0.009)
H27: at (-2.338, 0.544, 2.115); relaxed (-2.358, 0.527, 2.122); force (0.377, -0.937, -0.194); work (0.004)
H28: at (-1.259, -0.838, 2.423); relaxed (-1.282, -0.839, 2.398); force (0.259, -0.639, 0.398); work (-0.008)
H29: at (-3.224, 0.901, -0.210); relaxed (-3.253, 0.920, -0.239); force (-0.360, 2.155, 0.618); work (0.017)
H30: at (-4.215, -0.182, -2.211); relaxed (-4.222, -0.201, -2.210); force (-0.303, 0.483, -0.292); work (-0.004)
H31: at (-3.769, -2.593, -2.619); relaxed (-3.769, -2.601, -2.621); force (-0.165, -0.250, -0.335); work (0.001)
H32: at (-2.374, -3.903, -1.043); relaxed (-2.341, -3.866, -1.045); force (-0.212, 1.039, 0.460); work (0.015)
H33: at (-1.319, -2.780, 0.967); relaxed (-1.366, -2.737, 0.921); force (-1.280, 1.550, -1.685); work (0.102)

Sum of the work: 1.662 eV. Energy above the relaxed shape: 1.661 eV

N#CCC(=N)OCc1ccc(F)cc1

N1: at (0.297, -2.895, 4.203); relaxed (0.276, -2.862, 4.221); force (-2.117, -1.337, 5.688); work (0.051)
C2: at (0.683, -2.656, 3.190); relaxed (0.699, -2.653, 3.166); force (2.332, 1.835, -7.028); work (0.106)
C3: at (1.184, -2.292, 1.814); relaxed (1.217, -2.335, 1.841); force (0.428, -1.575, 1.326); work (0.059)
C4: at (1.033, -0.824, 1.481); relaxed (1.056, -0.868, 1.500); force (0.012, -1.969, 0.507); work (0.048)
N5: at (0.485, 0.081, 2.143); relaxed (0.517, 0.047, 2.184); force (-1.287, -0.126, 3.142); work (0.046)
O6: at (1.571, -0.657, 0.288); relaxed (1.602, -0.659, 0.292); force (0.546, -1.175, 0.010); work (0.010)
C7: at (1.457, 0.610, -0.215); relaxed (1.489, 0.682, -0.238); force (2.111, 3.588, -0.893); work (0.173)
C8: at (0.166, 0.837, -0.914); relaxed (0.171, 0.897, -0.921); force (-1.472, 1.918, 1.421); work (0.049)
C9: at (-0.067, 0.388, -2.195); relaxed (-0.034, 0.396, -2.206); force (6.826, -1.852, 1.475); work (0.097)
C10: at (-1.149, 0.592, -2.821); relaxed (-1.246, 0.579, -2.859); force (-8.163, 0.779, -4.932); work (0.485)
C11: at (-2.191, 1.306, -2.157); relaxed (-2.244, 1.277, -2.202); force (-1.035, -1.480, -3.164); work (0.120)
F12: at (-3.410, 1.479, -2.771); relaxed (-3.417, 1.465, -2.828); force (1.094, -0.266, -0.014); work (-0.002)
C13: at (-2.084, 1.777, -0.931); relaxed (-2.077, 1.789, -0.929); force (0.588, 1.074, 1.286); work (0.010)
C14: at (-0.871, 1.606, -0.317); relaxed (-0.859, 1.591, -0.290); force (2.468, -1.030, 1.717); work (0.046)
H15: at (2.253, -2.629, 1.803); relaxed (2.271, -2.600, 1.784); force (-0.768, 0.635, -0.159); work (0.004)
H16: at (0.690, -2.943, 1.066); relaxed (0.694, -2.930, 1.092); force (0.059, 0.576, 0.392); work (0.009)
H17: at (0.140, -0.320, 3.110); relaxed (0.179, -0.314, 3.072); force (0.853, 1.008, -2.486); work (0.067)
H18: at (2.348, 0.765, -0.901); relaxed (2.309, 0.748, -0.947); force (-1.167, -0.509, 0.348); work (0.019)
H19: at (1.674, 1.409, 0.573); relaxed (1.636, 1.393, 0.570); force (-0.748, -1.179, -0.727); work (0.025)
H20: at (0.785, -0.088, -2.710); relaxed (0.764, -0.140, -2.704); force (-0.527, -0.046, 0.276); work (0.008)
H21: at (-1.453, 0.182, -3.876); relaxed (-1.421, 0.202, -3.856); force (1.017, 0.892, 2.100); work (0.046)
H22: at (-2.852, 2.368, -0.518); relaxed (-2.885, 2.327, -0.457); force (-0.783, 0.380, 0.539); work (0.022)
H23: at (-0.682, 1.961, 0.716); relaxed (-0.705, 1.965, 0.713); force (-0.269, -0.140, -0.825); work (0.004)

Sum of the work: 1.500 eV. Energy above the relaxed shape: 1.458 eV

FC(F)/C=C/C=C/C=C/[SiH3]

F1: at (3.363, -3.978, -0.511); relaxed (3.352, -4.013, -0.520); force (0.138, -0.277, 0.592); work (0.001)
C2: at (3.414, -2.862, 0.306); relaxed (3.365, -2.863, 0.211); force (-1.607, 2.301, -8.174); work (0.426)
F3: at (4.638, -2.417, 0.225); relaxed (4.658, -2.435, 0.222); force (1.859, 0.505, 0.573); work (0.013)
C4: at (2.450, -1.843, -0.413); relaxed (2.487, -1.843, -0.412); force (0.246, -0.269, 1.771); work (0.005)
C5: at (1.378, -1.297, 0.251); relaxed (1.454, -1.307, 0.249); force (2.473, -2.570, 0.730); work (0.106)
C6: at (0.499, -0.386, -0.335); relaxed (0.563, -0.314, -0.308); force (-0.109, 0.751, 0.368); work (0.029)
C7: at (-0.492, 0.144, 0.384); relaxed (-0.473, 0.211, 0.374); force (-0.808, 2.722, -2.632); work (0.097)
C8: at (-1.328, 1.260, -0.162); relaxed (-1.372, 1.203, -0.179); force (-0.010, -1.734, 0.981); work (0.041)
C9: at (-2.372, 1.737, 0.534); relaxed (-2.404, 1.745, 0.495); force (-0.372, 1.837, -2.633); work (0.065)
Si10: at (-3.546, 3.023, -0.219); relaxed (-3.534, 3.015, -0.243); force (0.085, -0.432, 0.312); work (-0.002)
H11: at (3.113, -3.096, 1.191); relaxed (3.080, -3.108, 1.233); force (-1.412, -1.519, 5.668); work (0.151)
H12: at (2.757, -1.581, -1.442); relaxed (2.728, -1.558, -1.429); force (-0.389, -0.190, 0.666); work (0.008)
H13: at (1.214, -1.598, 1.329); relaxed (1.255, -1.629, 1.267); force (0.098, 0.295, -1.318); work (0.038)
H14: at (0.809, -0.013, -1.291); relaxed (0.752, 0.013, -1.325); force (-0.417, 0.176, -0.553); work (0.024)
H15: at (-0.692, -0.106, 1.368); relaxed (-0.661, -0.115, 1.392); force (-0.243, -0.803, 1.739); work (0.021)
H16: at (-1.174, 1.551, -1.185); relaxed (-1.177, 1.509, -1.204); force (0.214, 0.154, -0.284); work (-0.001)
H17: at (-2.548, 1.439, 1.497); relaxed (-2.560, 1.410, 1.518); force (-0.245, -1.004, 2.387); work (0.041)
H18: at (-3.380, 4.344, 0.458); relaxed (-3.409, 4.305, 0.466); force (-0.119, -0.255, -0.139); work (0.006)
H19: at (-5.015, 2.594, -0.072); relaxed (-4.940, 2.579, -0.147); force (0.970, 0.262, -0.217); work (0.043)
H20: at (-3.081, 3.140, -1.631); relaxed (-3.167, 3.199, -1.660); force (-0.355, 0.052, 0.164); work (0.014)

Sum of the work: 1.127 eV. Energy above the relaxed shape: 1.091 eV

CC(=O)NC#CCC(C)C

C1: at (-3.299, 0.332, 0.104); relaxed (-3.299, 0.332, 0.104); force (0.387, -0.342, -0.476); work (0.000)
C2: at (-3.188, 1.391, 1.162); relaxed (-3.188, 1.391, 1.162); force (12.722, -6.159, -9.451); work (0.000)
O3: at (-4.007, 1.756, 1.738); relaxed (-4.118, 1.806, 1.817); force (-14.668, 6.384, 10.163); work (1.375)
N4: at (-1.916, 1.900, 1.368); relaxed (-1.916, 1.900, 1.368); force (1.502, 0.144, -0.227); work (0.000)
C5: at (-0.803, 1.505, 0.712); relaxed (-0.803, 1.505, 0.712); force (0.017, 0.094, 0.091); work (0.000)
C6: at (0.178, 1.145, 0.110); relaxed (0.178, 1.145, 0.110); force (0.032, -0.010, -0.017); work (0.000)
C7: at (1.374, 0.672, -0.587); relaxed (1.374, 0.672, -0.587); force (-0.043, -0.004, 0.018); work (0.000)
C8: at (1.885, -0.683, -0.085); relaxed (1.885, -0.683, -0.085); force (-0.004, -0.005, -0.001); work (0.000)
C9: at (3.185, -1.036, -0.793); relaxed (3.185, -1.036, -0.793); force (0.002, -0.028, -0.002); work (0.000)
C10: at (0.840, -1.770, -0.290); relaxed (0.840, -1.770, -0.290); force (-0.005, 0.030, -0.004); work (0.000)
H11: at (-2.948, 0.716, -0.853); relaxed (-2.948, 0.716, -0.853); force (-0.009, -0.062, -0.018); work (0.000)
H12: at (-4.336, 0.029, 0.030); relaxed (-4.336, 0.029, 0.030); force (-0.020, 0.011, 0.015); work (0.000)
H13: at (-2.674, -0.523, 0.358); relaxed (-2.674, -0.523, 0.358); force (-0.004, -0.033, -0.048); work (0.000)
H14: at (-1.848, 2.609, 2.080); relaxed (-1.848, 2.609, 2.080); force (0.034, -0.017, -0.019); work (0.000)
H15: at (1.160, 0.598, -1.657); relaxed (1.160, 0.598, -1.657); force (0.014, -0.006, -0.024); work (0.000)
H16: at (2.158, 1.423, -0.479); relaxed (2.158, 1.423, -0.479); force (0.018, 0.003, -0.002); work (0.000)
H17: at (2.080, -0.585, 0.986); relaxed (2.080, -0.585, 0.986); force (0.001, -0.001, -0.004); work (0.000)
H18: at (3.949, -0.277, -0.626); relaxed (3.949, -0.277, -0.626); force (0.004, 0.007, -0.001); work (0.000)
H19: at (3.573, -1.991, -0.441); relaxed (3.573, -1.991, -0.441); force (0.006, 0.007, -0.005); work (0.000)
H20: at (3.023, -1.120, -1.870); relaxed (3.023, -1.120, -1.870); force (-0.001, 0.002, 0.010); work (0.000)
H21: at (1.191, -2.726, 0.096); relaxed (1.191, -2.726, 0.096); force (0.012, -0.019, 0.005); work (0.000)
H22: at (-0.092, -1.519, 0.214); relaxed (-0.092, -1.519, 0.214); force (0.005, 0.001, -0.004); work (0.000)
H23: at (0.627, -1.895, -1.354); relaxed (0.627, -1.895, -1.354); force (-0.002, 0.000, 0.000); work (0.000)

Sum of the work: 1.375 eV. Energy above the relaxed shape: 1.170 eV